Conformers (calculated, gas phase, atoms numbered as in the SMILES, hydrogens last, ±0.1 kcal/mol)

CC(=O)O/C=C/C=C=O:

| conformer | shape | relative energy (kcal/mol) |
| --- | --- | --- |
| 1 | C1-C2-O4-C5 -180°; C2-O4-C5-C6 180°; C5-C6-C7-C8 -180° | 0.00 |
| 2 | C1-C2-O4-C5 180°; C2-O4-C5-C6 -179°; C5-C6-C7-C8 0° | 1.86 |
| 3 | C1-C2-O4-C5 -180°; C2-O4-C5-C6 3°; C5-C6-C7-C8 -180° | 3.07 |
| 4 | C1-C2-O4-C5 180°; C2-O4-C5-C6 2°; C5-C6-C7-C8 -1° | 4.94 |
| 5 | C1-C2-O4-C5 4°; C2-O4-C5-C6 -134°; C5-C6-C7-C8 -179° | 6.65 |

CC(=O)O/C=C\C=C=O:

| conformer | shape | relative energy (kcal/mol) |
| --- | --- | --- |
| 1 | C1-C2-O4-C5 180°; C2-O4-C5-C6 -180°; C5-C6-C7-C8 0° | 0.00 |
| 2 | C1-C2-O4-C5 -180°; C2-O4-C5-C6 179°; C5-C6-C7-C8 -180° | 0.32 |
| 3 | C1-C2-O4-C5 3°; C2-O4-C5-C6 -138°; C5-C6-C7-C8 179° | 6.47 |

C/C=C/C=C=O:

| conformer | shape | relative energy (kcal/mol) |
| --- | --- | --- |
| 1 | C2-C3-C4-C5 -180° | 0.00 |
| 2 | C2-C3-C4-C5 0° | 1.52 |

C/C=C\C=C=O:

| conformer | shape | relative energy (kcal/mol) |
| --- | --- | --- |
| 1 | C2-C3-C4-C5 -180° | 0.00 |
| 2 | C2-C3-C4-C5 30° | 1.22 |

CN(C)/C=C/C=C=O:

| conformer | shape | relative energy (kcal/mol) |
| --- | --- | --- |
| 1 | C1-N2-C4-C5 -143°; C4-C5-C6-C7 179° | 0.00 |
| 2 | C1-N2-C4-C5 8°; C4-C5-C6-C7 46° | 1.26 |

CO/C=C/C=C=O:

| conformer | shape | relative energy (kcal/mol) |
| --- | --- | --- |
| 1 | C1-O2-C3-C4 0°; C3-C4-C5-C6 -179° | 0.00 |
| 2 | C1-O2-C3-C4 -1°; C3-C4-C5-C6 2° | 1.86 |
| 3 | C1-O2-C3-C4 168°; C3-C4-C5-C6 -180° | 1.87 |
| 4 | C1-O2-C3-C4 159°; C3-C4-C5-C6 -41° | 2.69 |